**Bond dissociation enthalpies (calculated, isolated molecules, 298.15 K, some bonds left out, ±2 kJ/mol)**

CC#CCC(=O)CCC#N:

bond: radicals formed | bond dissociation enthalpy (kJ/mol)
- C-C: [CH3] (methyl radical) + [C]#CCC(=O)CCC#N | 530
- C-C: [C]#CC + [CH2]C(=O)CCC#N | 493
- C-C: [CH2]C#CC + N#CCC[C]=O | 306
- C-C: CC#CC[C]=O + [CH2]CC#N | 361
- C-C: [CH2]C(=O)CC#CC + [CH2]C#N | 325
- C-C: [CH2]CC(=O)CC#CC + [C]#N | 506
- C-H: [CH2]C#CCC(=O)CCC#N + [H] (hydrogen atom) | 383
- C-H: CC#C[CH]C(=O)CCC#N + [H] (hydrogen atom) | 344
- C-H: CC#CCC(=O)[CH]CC#N + [H] (hydrogen atom) | 392
- C-H: CC#CCC(=O)C[CH]C#N + [H] (hydrogen atom) | 391

CC(C)(C)CC=CC(=O)CF:

- C-C: [CH3] (methyl radical) + C[C](C)CC=CC(=O)CF | 366
- C-C: C[C](C)C (tert-butyl radical) + [CH2]C=CC(=O)CF | 289
- C-C: [CH2]C(C)(C)C + [CH]=CC(=O)CF | 434
- C-C: [CH]=CCC(C)(C)C + O=[C]CF | 411
- C-C: CC(C)(C)CC=C[C]=O + [CH2]F | 344
- C-F: [CH2]C(=O)C=CCC(C)(C)C + [F] (fluorine atom) | 434
- C-H: [CH2]C(C)(C)CC=CC(=O)CF + [H] (hydrogen atom) | 428
- C-H: CC(C)(C)[CH]C=CC(=O)CF + [H] (hydrogen atom) | 353
- C-H: CC(C)(C)C[C]=CC(=O)CF + [H] (hydrogen atom) | 449
- C-H: CC(C)(C)CC=[C]C(=O)CF + [H] (hydrogen atom) | 456
- C-H: CC(C)(C)CC=CC(=O)[CH]F + [H] (hydrogen atom) | 378

CC(=O)NCOC(=O)C(N)C#N:

- C-C: [CH3] (methyl radical) + N#CC(N)C(=O)OCN[C]=O | 376
- C-N: C[C]=O (acetyl radical) + N#CC(N)C(=O)OC[NH] | 415
- C-N: CC([NH])=O + [CH2]OC(=O)C(N)C#N | 417
- C-O: CC(=O)NC[O] + N#CC(N)[C]=O | 426
- C-C: CC(=O)NCO[C]=O + N#C[CH]N | 307
- C-N: CC(=O)NCOC(=O)[CH]C#N + [NH2] (amino radical) | 315
- C-C: CC(=O)NCOC(=O)[CH]N + [C]#N | 395
- C-H: [CH2]C(=O)NCOC(=O)C(N)C#N + [H] (hydrogen atom) | 412
- N-H: CC(=O)[N]COC(=O)C(N)C#N + [H] (hydrogen atom) | 471
- C-H: CC(=O)N[CH]OC(=O)C(N)C#N + [H] (hydrogen atom) | 418
- C-H: CC(=O)NCOC(=O)[C](N)C#N + [H] (hydrogen atom) | 312
- N-H: CC(=O)NCOC(=O)C([NH])C#N + [H] (hydrogen atom) | 437

CC(=O)Nc1ncccc1[N+](=O)[O-]:

- C-C: [CH3] (methyl radical) + O=[C]Nc1ncccc1[N+](=O)[O-] | 368
- C-N: C[C]=O (acetyl radical) + [NH]c1ncccc1[N+](=O)[O-] | 372
- C-N: CC([NH])=O + O=[N+]([O-])c1[c]nccc1 | 453
- C-H: [CH2]C(=O)Nc1ncccc1[N+](=O)[O-] + [H] (hydrogen atom) | 410
- N-H: CC(=O)[N]c1ncccc1[N+](=O)[O-] + [H] (hydrogen atom) | 443
- C-H: CC(=O)Nc1n[c]ccc1[N+](=O)[O-] + [H] (hydrogen atom) | 450
- C-H: CC(=O)Nc1nc[c]cc1[N+](=O)[O-] + [H] (hydrogen atom) | 483
- C-H: CC(=O)Nc1ncc[c]c1[N+](=O)[O-] + [H] (hydrogen atom) | 480
- C-N: CC(=O)Nc1[c]cccn1 + O=[N+][O-] | 285

CC(=O)NCOC(=O)C[N+](=O)[O-]:

- C-C: [CH3] (methyl radical) + O=[C]NCOC(=O)C[N+](=O)[O-] | 376
- C-N: C[C]=O (acetyl radical) + [NH]COC(=O)C[N+](=O)[O-] | 412
- C-N: CC([NH])=O + [CH2]OC(=O)C[N+](=O)[O-] | 417
- C-O: [CH2]NC(C)=O + [O]C(=O)C[N+](=O)[O-] | 376
- C-O: CC(=O)NC[O] + O=[C]C[N+](=O)[O-] | 422
- C-C: CC(=O)NCO[C]=O + [CH2][N+](=O)[O-] | 370
- C-H: [CH2]C(=O)NCOC(=O)C[N+](=O)[O-] + [H] (hydrogen atom) | 413
- N-H: CC(=O)[N]COC(=O)C[N+](=O)[O-] + [H] (hydrogen atom) | 465
- C-H: CC(=O)N[CH]OC(=O)C[N+](=O)[O-] + [H] (hydrogen atom) | 416
- C-H: CC(=O)NCOC(=O)[CH][N+](=O)[O-] + [H] (hydrogen atom) | 414
- C-N: [CH2]C(=O)OCNC(C)=O + O=[N+][O-] | 215

COCCC(C)C=[N+]=[N-]:

- C-O: C[O] (methoxy radical) + [CH2]CC(C)C=[N+]=[N-] | 361
- C-C: [CH2]OC + [CH2]C(C)C=[N+]=[N-] | 366
- C-C: [CH2]COC + C[CH]C=[N+]=[N-] | 266
- C-C: COCC[CH]C=[N+]=[N-] + [CH3] (methyl radical) | 267
- C-C: C[CH]CCOC + [CH]=[N+]=[N-] | 356
- C-H: [CH2]OCCC(C)C=[N+]=[N-] + [H] (hydrogen atom) | 402
- C-H: CO[CH]CC(C)C=[N+]=[N-] + [H] (hydrogen atom) | 395
- C-H: COC[CH]C(C)C=[N+]=[N-] + [H] (hydrogen atom) | 416
- C-H: COCC[C](C)C=[N+]=[N-] + [H] (hydrogen atom) | 303
- C-H: [CH2]C(C=[N+]=[N-])CCOC + [H] (hydrogen atom) | 426
- C-H: COCCC(C)[C]=[N+]=[N-] + [H] (hydrogen atom) | 400